Calculated effects of one substituent (isolated molecules, 298.15 K, ±2 kJ/mol)

Bond dissociation enthalpy:

| substituent | molecule | product | bond dissociation enthalpy (kJ/mol) |
| --- | --- | --- | --- |
| silyl | CC([SiH3])CC=O | CC([SiH3])[CH]C=O + [H] | 366 |
| carbamoyl | CC(CC=O)C(N)=O | CC([CH]C=O)C(N)=O + [H] | 376 |
| 4-methylphenyl | Cc1ccc(C(C)CC=O)cc1 | Cc1ccc(C(C)[CH]C=O)cc1 + [H] | 379 |
| phenoxy | CC(CC=O)Oc1ccccc1 | CC([CH]C=O)Oc1ccccc1 + [H] | 382 |
| fluoro | CC(F)CC=O | CC(F)[CH]C=O + [H] | 387 |

| substituent | molecule | product | bond dissociation enthalpy (kJ/mol) |
| --- | --- | --- | --- |
| dimethylamino | COC(O)(C[N+](=O)[O-])N(C)C | [CH3] + CN(C)C([O])(O)C[N+](=O)[O-] | 355 |
| ethyl | CCC(O)(C[N+](=O)[O-])OC | CCC([O])(O)C[N+](=O)[O-] + [CH3] | 363 |
| 4-fluorophenyl | COC(O)(C[N+](=O)[O-])c1ccc(F)cc1 | [CH3] + [O]C(O)(C[N+](=O)[O-])c1ccc(F)cc1 | 371 |
| ethynyl | C#CC(O)(C[N+](=O)[O-])OC | C#CC([O])(O)C[N+](=O)[O-] + [CH3] | 381 |
| trifluoromethoxy | COC(O)(C[N+](=O)[O-])OC(F)(F)F | [CH3] + [O]C(O)(C[N+](=O)[O-])OC(F)(F)F | 391 |

Proton affinity:

| substituent | molecule | product | proton affinity (kJ/mol) |
| --- | --- | --- | --- |
| carbamoyl | CC(=O)OCOC(=O)c1cccc(C(N)=O)c1 | CC(=O)OC[OH+]C(=O)c1cccc(C(N)=O)c1 | 783 |
| hydroxy | CC(=O)OCOC(=O)c1cccc(O)c1 | CC(=O)OC[OH+]C(=O)c1cccc(O)c1 | 785 |
| cyclopropyl | CC(=O)OCOC(=O)c1cccc(C2CC2)c1 | CC(=O)OC[OH+]C(=O)c1cccc(C2CC2)c1 | 794 |
| acetoxy | CC(=O)OCOC(=O)c1cccc(OC(C)=O)c1 | CC(=O)OC[OH+]C(=O)c1cccc(OC(C)=O)c1 | 795 |
| amino | CC(=O)OCOC(=O)c1cccc(N)c1 | CC(=O)OC[OH+]C(=O)c1cccc(N)c1 | 797 |